Enthalpies of homolysis of [N-]=[N+]=Cc1ncccc1O, calculated (isolated molecules, 298.15 K, ±2 kJ/mol):

| bond | radicals formed | enthalpy of homolysis (kJ/mol) |
| --- | --- | --- |
| C-H | [N-]=[N+]=Cc1nc[c]cc1O + hydrogen atom, [H] | 476.4 |
| C-H | [N-]=[N+]=Cc1ncc[c]c1O + hydrogen atom, [H] | 472.2 |
| C-O | [N-]=[N+]=Cc1[c]cccn1 + hydroxyl radical, [OH] | 464.6 |
| C-H | [N-]=[N+]=Cc1n[c]ccc1O + hydrogen atom, [H] | 454.2 |
| C-C | [CH]=[N+]=[N-] + Oc1[c]nccc1 | 420.0 |
| C-H | [N-]=[N+]=[C]c1ncccc1O + hydrogen atom, [H] | 382.4 |
| O-H | [N-]=[N+]=Cc1ncccc1[O] + hydrogen atom, [H] | 333.4 |